Calculated positions (Å), displacements from the relaxed shape (Å), forces (eV/Å, ±0.009) and work on the way back, half of force times distance (eV), distorted molecules. Atoms in the order of the SMILES, hydrogens last

CS[C@H](O)/C=C/C(=O)CF

19
positions, displacements, forces, work
C -2.64 -0.17 -0.27 0.03 0.04 -0.01 -0.85 -0.78 0.03 0.03
S -2.22 0.43 -1.92 0.03 0.00 -0.03 -0.38 -0.01 0.47 0.01
C -0.48 0.00 -1.94 0.00 -0.01 0.00 0.71 0.33 -0.26 0.00
O -0.22 -1.39 -1.90 0.03 -0.01 0.01 -0.83 0.13 -0.88 0.02
C 0.24 0.70 -0.83 0.00 0.04 -0.01 0.58 -2.25 0.79 0.05
C 0.90 0.03 0.17 0.04 0.02 0.01 -0.90 0.34 -1.04 0.02
C 1.55 0.82 1.24 0.02 0.03 0.01 -0.05 -2.87 -0.22 0.04
O 1.53 2.00 1.30 0.01 0.00 0.00 -0.01 2.73 0.16 0.00
C 2.31 0.04 2.30 0.03 0.00 -0.01 -1.58 0.15 1.62 0.03
F 2.16 -1.32 2.16 -0.01 0.01 -0.03 0.12 -0.17 -0.14 0.00
H -2.41 -1.24 -0.19 -0.02 0.01 -0.02 0.18 0.36 -0.02 0.00
H -2.20 0.37 0.56 -0.01 -0.01 0.04 0.30 0.21 -0.11 0.00
H -3.74 -0.11 -0.15 0.01 0.01 0.01 0.30 0.18 -0.24 0.00
H -0.14 0.47 -2.90 0.01 0.02 -0.01 -0.06 -0.38 0.37 0.01
H -0.81 -1.77 -2.59 0.00 0.01 -0.01 0.69 0.26 0.80 0.00
H 0.20 1.75 -0.83 -0.02 0.00 -0.01 0.05 1.13 0.04 0.00
H 0.90 -1.06 0.19 0.00 0.00 0.00 0.13 0.62 -0.01 0.00
H 3.34 0.30 2.23 0.00 0.00 -0.02 0.82 0.16 0.12 0.00
H 1.88 0.31 3.33 -0.01 -0.02 0.05 0.76 -0.14 -1.48 0.04

Sum of the work: 0.26 eV. Energy above the relaxed shape: 0.24 eV

CC#C[C@H](O)/C=C/N

17
positions, displacements, forces, work
C 3.08 -0.26 1.12 0.06 -0.07 -0.10 8.99 10.17 4.92 0.33
C 1.92 -0.53 0.93 0.30 -0.04 -0.01 -27.89 -6.88 -4.72 4.02
C 0.42 -0.94 0.63 -0.04 -0.19 -0.10 14.82 3.45 3.27 0.79
C -0.93 -1.20 0.48 0.00 -0.09 0.04 -4.70 1.64 -0.55 0.08
O -1.18 -2.35 -0.29 -0.16 0.03 -0.08 -3.42 -0.95 4.05 -0.10
C -1.60 0.06 -0.44 0.06 0.11 -0.10 -13.22 -19.38 9.86 1.96
C -1.08 0.96 -0.87 0.01 -0.09 -0.03 6.11 16.08 -9.13 0.56
N -1.66 1.97 -1.82 0.04 -0.01 -0.15 1.31 -2.65 1.60 0.08
H 3.33 0.65 0.58 -0.07 0.08 0.05 1.00 -0.17 -0.65 0.06
H 3.12 0.25 2.20 -0.02 0.07 -0.03 0.51 -1.31 -1.37 0.03
H 3.65 -1.02 1.05 0.02 0.07 -0.06 5.09 -5.04 -0.46 0.11
H -1.65 -1.36 1.42 -0.20 -0.09 0.03 1.90 0.64 -1.64 0.24
H -0.62 -2.31 -0.97 0.00 -0.04 0.11 3.41 0.06 -4.36 0.24
H -2.79 -0.29 -0.44 -0.08 -0.03 0.09 2.96 1.17 -0.69 0.17
H -0.13 0.98 -0.51 -0.09 -0.26 0.14 3.68 1.40 0.07 0.34
H -1.32 2.85 -1.49 0.04 -0.06 0.09 -0.39 0.88 0.08 0.03
H -2.64 1.80 -1.65 0.07 -0.15 0.02 -0.16 0.89 -0.27 0.08

Sum of the work: 9.02 eV. Energy above the relaxed shape: 9.60 eV

C/C=C/N[N+](=O)[O-]

13
positions, displacements, forces, work
C -2.24 0.28 0.35 -0.02 -0.09 -0.11 -0.64 13.17 0.14 0.59
C -0.97 0.73 0.05 -0.10 0.14 0.20 8.53 -1.24 -6.36 1.15
C 0.30 -0.30 -0.05 0.18 0.00 0.00 -9.03 5.93 0.40 0.81
N 1.32 -0.08 -0.96 -0.04 0.03 -0.27 0.94 -2.84 2.73 0.43
N 2.49 -0.47 -0.27 0.00 0.22 -0.11 -12.59 -11.16 7.86 1.66
O 2.39 -1.48 0.60 0.04 0.16 0.01 -1.53 2.50 -0.96 -0.16
O 3.46 -0.24 -0.62 -0.09 -0.03 -0.09 16.49 6.77 -7.16 0.52
H -3.00 0.36 -0.30 -0.01 0.00 0.01 -2.16 0.26 -2.80 0.00
H -2.54 1.22 1.18 -0.07 0.06 0.02 0.01 -2.61 -1.66 0.10
H -2.25 -0.48 0.80 0.01 0.10 -0.19 -0.38 -11.52 6.90 1.23
H -0.89 1.53 -0.87 -0.18 0.02 -0.18 -0.07 -1.42 2.64 0.25
H -0.05 -1.13 0.54 -0.09 0.10 0.06 1.59 -0.92 -0.47 0.13
H 1.72 0.75 -1.25 0.12 -0.03 -0.16 -1.14 3.07 -1.26 0.01

Sum of the work: 6.73 eV. Energy above the relaxed shape: 6.94 eV

CS(=O)(=O)/N=C\C=C\CC#N

19
positions, displacements, forces, work
C 2.41 2.89 -1.06 0.03 0.00 0.03 -2.02 0.05 -1.74 0.06
S 1.23 1.52 -1.05 -0.03 -0.02 0.00 3.69 1.09 0.13 0.07
O -0.02 2.02 -1.39 0.02 0.00 0.01 -2.53 0.67 -0.69 0.03
O 1.85 0.47 -1.79 0.02 0.03 -0.02 -0.16 -0.81 -0.33 0.01
N 1.31 1.20 0.55 0.00 0.00 -0.04 -0.76 -1.59 1.47 0.03
C 0.60 0.22 1.03 0.02 -0.03 0.00 0.11 1.02 0.58 0.01
C -0.35 -0.63 0.35 -0.02 0.00 0.04 1.22 0.99 -2.65 0.07
C -0.98 -1.60 0.98 0.02 -0.02 0.01 -1.11 -0.73 0.31 0.00
C -1.94 -2.54 0.33 0.00 0.00 0.02 0.08 0.23 -0.96 0.01
C -3.25 -2.55 0.95 0.01 -0.01 0.01 0.74 0.09 -0.21 0.00
N -4.28 -2.52 1.44 0.01 0.01 -0.03 -0.98 -0.02 0.48 0.01
H 3.36 2.55 -0.74 0.01 0.01 0.00 0.84 -0.25 0.41 0.00
H 2.42 3.22 -2.13 -0.02 0.01 0.00 0.17 -0.32 0.97 0.00
H 1.96 3.68 -0.47 -0.03 0.00 -0.01 0.24 0.11 0.26 0.00
H 0.66 0.05 2.13 0.01 -0.02 0.02 0.25 0.21 -0.64 0.01
H -0.42 -0.51 -0.77 0.03 -0.01 -0.01 -0.16 -0.21 1.32 0.01
H -0.88 -1.66 2.04 -0.01 0.02 0.00 0.15 -0.23 0.77 0.00
H -1.55 -3.56 0.32 -0.01 0.00 -0.06 0.17 -0.29 0.17 0.01
H -2.07 -2.28 -0.74 -0.02 0.02 0.01 0.07 -0.02 0.37 0.00

Sum of the work: 0.32 eV. Energy above the relaxed shape: 0.32 eV

ClCC1C=C1

10
positions, displacements, forces, work
Cl -2.09 -0.99 1.30 -0.07 -0.11 -0.02 0.98 0.85 -0.30 0.08
C -1.17 0.06 0.10 0.06 0.06 0.12 -1.55 -4.77 -3.51 0.40
C 0.24 -0.39 -0.24 0.06 0.06 -0.02 -0.18 -0.43 0.50 0.02
C 1.24 0.69 -0.72 0.00 0.15 -0.10 0.87 -3.70 6.48 0.60
C 1.37 0.03 0.61 0.08 -0.10 0.00 0.64 4.19 -2.68 0.18
H -1.81 -0.14 -0.84 0.04 0.04 0.06 1.00 0.58 1.42 -0.07
H -1.16 1.04 0.28 0.11 -0.02 0.05 -0.40 3.78 1.54 0.02
H 0.26 -1.43 -0.58 -0.01 0.05 -0.03 0.02 0.11 -0.27 -0.01
H 1.89 1.18 -1.42 0.25 0.05 0.00 -0.49 0.06 -0.29 0.06
H 1.78 0.17 1.72 0.02 0.03 0.15 -0.90 -0.68 -2.88 0.24

Sum of the work: 1.52 eV. Energy above the relaxed shape: 1.70 eV

O[C@H]1CC[C@H](c2cccs2)C1

23
positions, displacements, forces, work
O -3.16 -0.12 0.33 -0.01 -0.02 0.00 -0.84 1.40 1.19 0.01
C -2.17 -1.07 0.54 -0.02 0.02 0.01 1.82 -0.47 -0.77 0.03
C -1.70 -1.57 -0.83 0.02 0.01 0.02 -0.70 -0.80 -0.60 0.02
C -0.67 -0.57 -1.33 0.01 -0.02 0.00 0.22 1.71 0.21 0.02
C -0.25 0.34 -0.06 0.05 0.03 0.03 -2.98 -1.80 -1.02 0.12
C 1.13 0.66 0.01 -0.02 0.01 -0.01 2.46 1.42 0.44 0.02
C 1.72 1.92 -0.03 -0.01 0.03 0.00 1.00 -1.82 0.28 0.03
C 3.15 1.90 0.12 0.01 0.04 0.02 -0.40 -3.17 -0.24 0.07
C 3.64 0.57 0.22 0.02 -0.02 -0.03 -2.31 1.91 0.00 0.04
S 2.31 -0.57 0.23 -0.04 0.00 0.00 1.07 0.61 -0.10 0.02
C -0.86 -0.49 1.11 0.01 0.00 0.02 0.31 0.44 0.53 -0.01
H -3.38 0.31 1.20 -0.02 0.02 0.01 0.30 -0.62 -1.24 0.02
H -2.52 -1.90 1.11 0.02 0.00 -0.04 -0.43 -0.66 0.80 0.02
H -1.28 -2.60 -0.75 -0.01 -0.04 0.00 -0.12 0.77 0.18 0.01
H -2.56 -1.67 -1.51 0.02 -0.01 0.00 0.33 0.13 0.31 0.00
H -1.06 0.12 -2.12 0.01 0.03 0.00 0.34 -0.76 0.65 0.01
H 0.24 -1.03 -1.70 0.03 0.02 0.03 0.09 -0.25 -0.27 0.01
H -0.84 1.24 -0.14 0.00 -0.01 0.01 -0.11 0.50 0.03 0.00
H 1.18 2.81 -0.16 0.03 0.02 0.00 -0.78 1.00 -0.12 0.00
H 3.77 2.74 0.07 0.00 0.01 -0.01 0.60 0.86 0.04 0.00
H 4.65 0.27 0.34 0.01 0.00 -0.03 0.60 -0.35 0.07 0.00
H -1.03 0.16 2.00 0.01 0.03 0.02 0.22 -0.57 -0.39 0.01
H -0.15 -1.32 1.35 0.03 -0.03 -0.03 -0.68 0.53 0.04 0.02

Sum of the work: 0.45 eV. Energy above the relaxed shape: 0.48 eV